A relaxed molecule, calculated positions (Å). Atoms in the order of the SMILES, hydrogens last

21
C8H8N2O3
C 0.023 0.769 -2.959
N -1.092 -0.141 -2.658
O -1.802 -0.446 -3.665
C -1.373 -0.564 -1.446
C -0.593 -0.351 -0.234
C -1.304 -0.241 0.971
C -0.648 -0.073 2.178
C 0.738 -0.024 2.177
N 1.443 0.158 3.450
O 0.766 0.222 4.466
O 2.662 0.236 3.415
C 1.478 -0.156 1.013
C 0.807 -0.329 -0.188
H 0.350 1.291 -2.067
H 0.836 0.192 -3.391
H -0.362 1.460 -3.700
H -2.296 -1.123 -1.394
H -2.385 -0.278 0.952
H -1.187 0.023 3.108
H 2.555 -0.141 1.061
H 1.384 -0.484 -1.087

SMILES: C/[N+]([O-])=C\c1ccc([N+](=O)[O-])cc1